Calculated positions (Å), displacements from the relaxed shape (Å), forces (kcal/mol/Å, ±0.2) and work on the way back, half of force times distance (kcal/mol), distorted molecules. Atoms in the order of the SMILES, hydrogens last

C=C[C@@H](S/C=C/C#N)C(C)C

atom x y z dx dy dz Fx Fy Fz work
C1 -0.697 -2.271 -1.016 -0.083 -0.104 -0.015 40.6 116.6 88.1 8.4
C2 -0.571 -1.241 0.142 0.123 0.094 0.106 -151.7 -215.2 -80.0 23.7
C3 0.238 -0.102 0.169 0.039 0.054 -0.058 -17.0 7.5 91.9 2.8
S4 -0.825 1.305 0.047 -0.035 -0.081 -0.060 -14.7 32.7 -2.3 1.0
C5 -1.484 1.115 -1.549 -0.028 -0.112 -0.066 -14.3 40.7 -13.3 1.6
C6 -2.105 2.207 -2.145 -0.018 -0.023 -0.028 -20.8 16.0 -6.7 -0.1
C7 -2.791 2.103 -3.450 -0.127 0.074 -0.046 49.8 -9.5 80.2 5.4
N8 -3.235 1.878 -4.474 -0.100 -0.003 -0.020 -27.1 -4.5 -53.2 -1.9
C9 0.804 -0.150 1.646 -0.096 0.003 0.053 94.5 -36.7 -32.3 5.4
C10 1.680 -1.669 1.795 -0.013 -0.225 0.025 92.3 212.7 -77.3 25.5
C11 1.821 0.994 1.888 -0.001 -0.055 0.126 1.2 -2.1 -86.8 5.4
H12 0.045 -2.055 -1.791 -0.089 -0.022 -0.019 -9.3 -12.4 -3.0 -0.6
H13 -1.411 -3.087 -1.106 -0.125 -0.079 -0.005 6.0 7.9 9.6 0.7
H14 -1.473 -1.590 0.940 -0.021 -0.110 0.142 65.6 41.5 -38.5 5.7
H15 0.872 -0.147 -0.630 -0.083 -0.023 -0.067 55.9 4.9 -37.4 1.1
H16 -1.361 0.104 -1.981 0.016 -0.146 -0.036 -8.8 19.3 -1.1 1.5
H17 -2.292 3.294 -1.727 -0.107 0.080 -0.046 21.1 -60.3 -5.7 3.4
H18 0.027 -0.099 2.370 -0.093 0.015 0.009 -19.9 -5.2 8.2 -0.9
H19 2.526 -1.594 0.821 0.070 -0.063 -0.174 -47.3 1.7 66.1 7.5
H20 1.136 -2.368 1.460 0.078 -0.042 -0.254 -93.5 -131.4 -21.2 -1.8
H21 2.185 -1.466 2.682 -0.012 -0.023 -0.055 15.3 -24.4 37.5 0.8
H22 1.242 1.900 1.783 -0.046 -0.095 0.065 0.5 13.1 1.8 0.6
H23 2.312 1.044 2.832 -0.022 0.049 0.109 12.9 -9.8 12.6 -0.3
H24 2.562 1.018 0.917 -0.020 -0.037 -0.061 -31.5 -2.8 62.7 1.5

Sum of the work: 96.5 kcal/mol. Energy above the relaxed shape: 107.6 kcal/mol

CC(C)[C@@H](CO)CC1CCC1

atom x y z dx dy dz Fx Fy Fz work
C1 -2.366 1.155 -0.470 0.056 -0.016 0.103 -35.6 10.9 -107.0 6.6
C2 -1.028 1.938 -0.378 0.054 0.099 -0.096 -85.3 -362.5 390.7 39.0
C3 -1.270 2.479 1.244 -0.155 -0.039 0.160 157.3 -22.7 -61.4 16.7
C4 0.161 0.872 -0.372 0.078 0.025 0.063 -85.3 24.4 -33.5 4.1
C5 1.436 1.616 -0.526 0.015 0.056 -0.009 55.5 -116.3 168.5 3.6
O6 1.410 2.440 -1.476 0.005 0.003 0.163 85.7 153.4 -168.1 13.3
C7 0.052 -0.195 0.709 -0.078 0.020 0.041 123.0 8.2 -32.2 5.4
C8 0.919 -1.511 0.091 0.003 -0.057 -0.198 77.1 158.7 280.2 32.1
C9 0.456 -2.204 -0.905 0.076 0.139 -0.045 -185.6 -209.5 -25.0 21.1
C10 0.853 -3.609 0.058 0.026 -0.029 0.108 -28.1 13.1 -48.9 3.2
C11 0.695 -2.842 1.341 -0.140 -0.151 0.128 301.6 52.3 -131.5 33.5
H12 -2.409 0.708 -1.598 0.003 0.030 -0.053 3.5 5.0 56.2 1.4
H13 -3.237 1.959 -0.678 -0.013 0.050 -0.100 35.0 -43.4 32.9 3.0
H14 -2.570 0.298 0.275 0.101 -0.127 0.092 5.0 43.7 -26.8 3.8
H15 -0.921 2.539 -0.954 0.006 -0.072 0.085 47.5 302.7 -277.8 22.6
H16 -1.294 1.595 1.982 0.007 -0.201 0.101 -11.5 42.5 -30.2 5.8
H17 -1.973 3.211 1.100 -0.055 -0.045 -0.017 -48.7 31.3 17.0 -0.5
H18 -0.176 3.049 1.295 0.008 0.011 -0.012 -63.2 -26.3 21.4 0.5
H19 -0.029 0.380 -1.341 0.029 0.044 0.053 5.0 -4.6 0.0 0.0
H20 1.578 2.155 0.477 -0.024 0.033 0.071 8.6 -19.2 -16.1 1.0
H21 2.215 0.776 -0.628 -0.008 -0.050 -0.004 -8.8 28.5 6.8 0.7
H22 2.411 2.893 -1.712 0.136 0.069 0.020 -101.6 -49.3 29.1 8.3
H23 0.456 0.231 1.669 -0.090 0.014 0.085 9.8 -16.8 -19.6 1.4
H24 -0.858 -0.538 1.018 0.029 -0.006 0.106 -63.2 -19.8 -2.8 1.0
H25 2.044 -1.267 0.093 0.079 -0.052 -0.009 -38.8 -8.8 -1.0 1.3
H26 0.690 -2.348 -1.838 -0.104 -0.143 0.018 54.6 6.7 -116.3 4.4
H27 -0.755 -2.299 -1.015 -0.046 -0.022 -0.102 56.4 13.2 17.9 2.4
H28 0.195 -4.445 0.043 0.017 0.008 0.095 -14.2 -19.9 -16.0 1.0
H29 1.830 -3.954 -0.232 -0.005 -0.068 0.090 11.7 4.9 5.2 0.0
H30 -0.156 -2.760 1.630 -0.024 -0.039 -0.089 -227.6 20.0 91.9 1.7
H31 1.612 -2.891 2.002 -0.012 -0.052 0.056 -39.9 -0.5 -3.8 -0.1

Sum of the work: 238.0 kcal/mol. Energy above the relaxed shape: 229.4 kcal/mol

CP(C)COCOCc1ccncc1

atom x y z dx dy dz Fx Fy Fz work
C1 0.697 -2.501 -3.172 0.095 0.016 -0.045 -149.4 0.9 26.1 7.7
P2 -0.511 -3.186 -1.686 -0.053 -0.022 0.090 10.6 16.1 -78.4 4.0
C3 -1.861 -1.918 -1.808 -0.045 0.011 0.023 92.6 56.2 -27.1 2.1
C4 0.394 -2.485 -0.383 -0.074 0.030 -0.057 55.7 -29.3 77.7 4.7
O5 0.749 -1.150 -0.396 -0.010 -0.024 0.055 -10.0 40.5 -20.9 1.0
C6 1.333 -0.604 0.749 -0.025 -0.011 0.056 36.5 4.5 -6.4 0.7
O7 0.529 -0.571 1.883 0.031 0.000 0.080 -34.6 14.5 -37.5 2.0
C8 -0.637 0.249 1.519 0.006 -0.003 -0.083 -1.4 -1.7 69.6 2.9
C9 -0.297 1.705 1.500 -0.004 -0.009 -0.005 -4.1 -28.0 -32.6 -0.2
C10 0.522 2.253 2.412 -0.019 -0.060 -0.034 30.5 81.6 19.5 3.1
C11 0.842 3.666 2.330 0.012 0.002 0.005 -46.0 -75.3 -30.9 0.4
N12 0.374 4.411 1.370 0.021 -0.032 0.022 -13.3 29.4 -33.6 1.0
C13 -0.422 3.858 0.424 0.019 -0.003 -0.026 19.3 -22.9 23.2 0.1
C14 -0.741 2.503 0.469 0.045 -0.010 -0.014 -46.7 24.4 -49.6 0.8
H15 0.837 -1.486 -2.953 0.058 -0.038 0.071 -0.5 33.9 -4.0 0.8
H16 1.535 -2.993 -3.133 -0.022 0.049 -0.011 106.4 -65.5 4.7 2.8
H17 0.119 -2.775 -4.063 0.003 -0.060 0.019 9.4 14.1 0.6 0.4
H18 -2.472 -2.102 -1.023 0.003 -0.027 -0.048 -48.8 -4.5 55.9 1.4
H19 -2.346 -2.077 -2.712 0.057 0.011 0.023 -25.4 -5.5 -36.0 1.2
H20 -1.435 -0.811 -1.820 -0.004 0.099 0.004 -20.4 -53.2 5.2 2.6
H21 -0.198 -2.703 0.528 -0.070 -0.002 -0.044 6.5 0.0 -1.0 0.2
H22 1.374 -3.082 -0.283 -0.028 -0.001 -0.054 -29.6 8.5 -0.1 -0.4
H23 1.665 0.430 0.456 -0.007 0.016 0.038 -10.5 -20.8 3.3 0.1
H24 2.219 -1.182 1.024 0.008 0.014 0.015 0.1 -2.4 2.0 0.0
H25 -1.220 -0.050 0.661 -0.035 0.009 -0.045 8.6 -9.3 -8.2 0.0
H26 -1.252 0.135 2.424 0.025 0.059 -0.045 -4.3 -5.6 -10.0 0.0
H27 0.947 1.766 3.232 -0.015 0.035 -0.022 9.3 -27.2 21.8 0.8
H28 1.403 4.154 3.037 -0.072 0.004 -0.008 31.8 17.6 38.0 1.3
H29 -0.736 4.470 -0.402 0.080 -0.030 -0.063 -2.9 6.5 0.0 0.2
H30 -1.480 2.153 -0.332 -0.053 0.056 -0.047 30.5 2.5 28.9 1.4

Sum of the work: 42.9 kcal/mol. Energy above the relaxed shape: 43.3 kcal/mol

O[C@@H]1CN=NN1

atom x y z dx dy dz Fx Fy Fz work
O1 -1.111 -1.412 -0.017 -0.066 -0.052 -0.031 62.3 31.3 66.2 3.9
C2 -0.305 -0.152 -0.610 0.108 0.075 -0.075 -114.6 -60.9 27.8 9.5
C3 1.112 -0.103 -0.146 0.033 0.038 0.106 23.2 -101.3 -184.8 11.3
N4 1.001 0.639 0.933 -0.160 -0.055 -0.034 434.9 -174.9 70.3 31.2
N5 0.129 1.261 0.988 0.047 -0.040 -0.130 -395.2 294.9 118.5 22.9
N6 -0.864 0.959 0.134 -0.054 -0.059 0.043 211.5 -55.0 -116.7 6.6
H7 -0.814 -1.424 1.041 -0.043 0.026 0.109 -27.2 0.9 -95.8 4.6
H8 -0.592 -0.202 -1.655 0.072 0.028 -0.066 7.6 -0.1 2.9 -0.2
H9 1.611 0.441 -1.105 0.007 0.052 -0.057 -8.7 -16.1 59.2 2.1
H10 1.578 -1.151 -0.135 0.032 -0.044 -0.046 -13.8 40.1 11.8 1.4
H11 -1.700 1.167 0.330 0.068 0.056 -0.064 -179.9 41.1 40.6 6.3

Sum of the work: 99.6 kcal/mol. Energy above the relaxed shape: 94.7 kcal/mol

O=C(O)CC(O)(O)CCl

atom x y z dx dy dz Fx Fy Fz work
O1 1.991 0.712 -1.116 0.004 0.007 0.015 -59.0 -6.6 3.0 0.1
C2 0.774 0.722 -1.432 -0.054 0.006 0.042 122.4 24.1 -26.5 3.8
O3 0.440 1.418 -2.512 0.041 -0.004 0.015 -48.5 -5.2 0.7 1.0
C4 -0.265 -0.054 -0.822 0.008 0.014 -0.002 -26.0 -36.3 22.0 0.4
C5 -0.045 -0.188 0.702 0.036 -0.035 0.013 -36.3 19.6 -15.1 1.1
O6 -0.208 1.180 1.146 0.004 0.005 -0.021 11.8 -19.2 16.4 0.2
O7 1.163 -0.718 1.044 0.020 -0.023 -0.012 14.4 6.9 -4.7 -0.1
C8 -1.182 -1.027 1.349 -0.014 -0.047 -0.012 -0.6 39.6 -2.7 0.9
Cl9 -1.252 -2.654 0.753 0.011 -0.009 0.006 -0.7 -18.6 -7.0 -0.1
H10 1.179 1.855 -2.919 0.003 -0.003 -0.017 20.0 1.8 4.0 0.0
H11 -0.243 -1.088 -1.218 0.017 -0.014 0.022 0.2 13.1 -2.6 0.1
H12 -1.227 0.395 -1.056 0.006 0.007 -0.007 -2.0 -2.8 4.4 0.0
H13 0.256 1.218 2.000 0.024 0.018 -0.020 -6.1 2.8 -8.7 0.0
H14 1.824 -0.276 0.458 0.013 0.024 -0.018 -7.8 -7.0 7.3 0.2
H15 -2.166 -0.521 1.148 -0.032 -0.009 -0.055 24.9 -11.7 8.0 0.6
H16 -0.948 -1.056 2.411 0.002 -0.018 -0.013 -6.5 -0.5 1.5 0.0

Sum of the work: 8.2 kcal/mol. Energy above the relaxed shape: 8.1 kcal/mol